Bond lengths and angles (computed, isolated molecules, atoms numbered as in the SMILES, hydrogens last):

**CC(C)CNC(=O)[C@H](N)O**

bond: length (Å)
- C1-C2: 1.522
- C2-C3: 1.522
- C2-C4: 1.527
- C4-N5: 1.450
- N5-C6: 1.341
- C6=O7: 1.225
- C6-C8: 1.533
- C8-N9: 1.440
- C8-O10: 1.403

angle: value (degrees)
- C1-C2-C3: 111.0
- C1-C2-C4: 111.3
- C3-C2-C4: 109.3
- C2-C4-N5: 113.5
- C4-N5-C6: 121.7
- N5-C6-O7: 124.7
- N5-C6-C8: 115.4
- O7-C6-C8: 119.9
- C6-C8-N9: 110.6
- C6-C8-O10: 108.2
- N9-C8-O10: 113.5

**CC(C)CNC(=O)[C@H](N)S(C)(=O)=O**

bond: length (Å)
- C1-C2: 1.523
- C2-C3: 1.523
- C2-C4: 1.527
- C4-N5: 1.449
- N5-C6: 1.341
- C6=O7: 1.223
- C6-C8: 1.525
- C8-N9: 1.444
- C8-S10: 1.822
- S10-C11: 1.760
- S10=O12: 1.438
- S10=O13: 1.437

angle: value (degrees)
- C1-C2-C3: 111.2
- C1-C2-C4: 109.1
- C3-C2-C4: 111.4
- C2-C4-N5: 113.0
- C4-N5-C6: 122.6
- N5-C6-O7: 125.1
- N5-C6-C8: 114.6
- O7-C6-C8: 120.2
- C6-C8-N9: 113.7
- C6-C8-S10: 110.4
- N9-C8-S10: 107.2
- C8-S10-C11: 108.7
- C8-S10-O12: 105.8
- C8-S10-O13: 105.1

**C[C@H](N)C(=O)NCBr**

bond: length (Å)
- C1-C2: 1.523
- C2-N3: 1.462
- C2-C4: 1.523
- C4=O5: 1.214
- C4-N6: 1.366
- N6-C7: 1.408
- C7-Br8: 1.979

angle: value (degrees)
- C1-C2-N3: 109.6
- C1-C2-C4: 107.7
- N3-C2-C4: 111.3
- C2-C4-O5: 121.7
- C2-C4-N6: 114.8
- O5-C4-N6: 123.4
- C4-N6-C7: 120.8
- N6-C7-Br8: 112.6

**C[C@H](N)C(=O)NCC(=O)O**

bond: length (Å)
- C1-C2: 1.522
- C2-N3: 1.461
- C2-C4: 1.521
- C4=O5: 1.233
- C4-N6: 1.338
- N6-C7: 1.450
- C7-C8: 1.527
- C8=O9: 1.201
- C8-O10: 1.333

angle: value (degrees)
- C1-C2-N3: 110.1
- C1-C2-C4: 108.2
- N3-C2-C4: 110.8
- C2-C4-O5: 121.0
- C2-C4-N6: 116.0
- O5-C4-N6: 123.0
- C4-N6-C7: 122.3
- N6-C7-C8: 113.6
- C7-C8-O9: 122.3
- C7-C8-O10: 115.3
- O9-C8-O10: 122.4